## Bond lengths and angles (calculated, isolated molecules, atoms numbered as in the SMILES, hydrogens last)

### N[C@H]1C[C@H]1C[C@@H]1CO[C@]2(OC(F)(F)F)C[C@@H]2C1

| bond | length (Å) |
| --- | --- |
| N1-C2 | 1.439 |
| C2-C3 | 1.501 |
| C3-C4 | 1.508 |
| C4-C5 | 1.506 |
| C5-C6 | 1.530 |
| C6-C7 | 1.519 |
| C7-O8 | 1.432 |
| O8-C9 | 1.371 |
| C9-O10 | 1.416 |
| O10-C11 | 1.348 |
| C11-F12 | 1.326 |
| C11-F13 | 1.331 |
| C11-F14 | 1.334 |
| C9-C15 | 1.485 |
| C15-C16 | 1.528 |
| C16-C17 | 1.516 |
| C4-C2 | 1.506 |
| C17-C6 | 1.540 |
| C16-C9 | 1.484 |
| N1-H18 | 1.011 |
| N1-H19 | 1.011 |
| C2-H20 | 1.085 |
| C3-H21 | 1.081 |
| C3-H22 | 1.079 |
| C4-H23 | 1.082 |
| C5-H24 | 1.090 |
| C5-H25 | 1.092 |
| C6-H26 | 1.094 |
| C7-H27 | 1.094 |
| C7-H28 | 1.087 |
| C15-H29 | 1.079 |
| C15-H30 | 1.079 |
| C16-H31 | 1.081 |
| C17-H32 | 1.091 |
| C17-H33 | 1.091 |

| angle | value (degrees) |
| --- | --- |
| N1-C2-C3 | 116.7 |
| N1-C2-C4 | 118.3 |
| C3-C2-C4 | 60.2 |
| C2-C3-C4 | 60.1 |
| C3-C4-C5 | 119.6 |
| C3-C4-C2 | 59.7 |
| C5-C4-C2 | 121.2 |
| C4-C5-C6 | 113.2 |
| C5-C6-C7 | 112.4 |
| C5-C6-C17 | 112.7 |
| C7-C6-C17 | 108.6 |
| C6-C7-O8 | 109.5 |
| C7-O8-C9 | 112.2 |
| O8-C9-O10 | 114.0 |

### N[C@H]1C[C@H]1C[C@@H]1CO[C@@]2(OC(F)(F)F)C[C@H]2C1

| bond | length (Å) |
| --- | --- |
| N1-C2 | 1.439 |
| C2-C3 | 1.499 |
| C3-C4 | 1.505 |
| C4-C5 | 1.506 |
| C5-C6 | 1.526 |
| C6-C7 | 1.518 |
| C7-O8 | 1.430 |
| O8-C9 | 1.373 |
| C9-O10 | 1.416 |
| O10-C11 | 1.344 |
| C11-F12 | 1.339 |
| C11-F13 | 1.323 |
| C11-F14 | 1.333 |
| C9-C15 | 1.482 |
| C15-C16 | 1.526 |
| C16-C17 | 1.511 |
| C4-C2 | 1.510 |
| C17-C6 | 1.529 |
| C16-C9 | 1.491 |
| N1-H18 | 1.011 |
| N1-H19 | 1.011 |
| C2-H20 | 1.085 |
| C3-H21 | 1.081 |
| C3-H22 | 1.079 |
| C4-H23 | 1.083 |
| C5-H24 | 1.092 |
| C5-H25 | 1.093 |
| C6-H26 | 1.095 |
| C7-H27 | 1.087 |
| C7-H28 | 1.095 |
| C15-H29 | 1.079 |
| C15-H30 | 1.080 |
| C16-H31 | 1.080 |
| C17-H32 | 1.094 |
| C17-H33 | 1.092 |

| angle | value (degrees) |
| --- | --- |
| N1-C2-C3 | 116.5 |
| N1-C2-C4 | 118.3 |
| C3-C2-C4 | 60.0 |
| C2-C3-C4 | 60.4 |
| C3-C4-C5 | 119.5 |
| C3-C4-C2 | 59.7 |
| C5-C4-C2 | 121.5 |
| C4-C5-C6 | 113.7 |
| C5-C6-C7 | 112.3 |
| C5-C6-C17 | 110.5 |
| C7-C6-C17 | 108.5 |
| C6-C7-O8 | 110.3 |
| C7-O8-C9 | 113.9 |
| O8-C9-O10 | 113.3 |

### C=C[C@]12CCC[C@H]1N[C@H](OCS(C)(=O)=O)CCC[C@H]2O

| bond | length (Å) |
| --- | --- |
| C1=C2 | 1.331 |
| C2-C3 | 1.513 |
| C3-C4 | 1.535 |
| C4-C5 | 1.542 |
| C5-C6 | 1.541 |
| C6-C7 | 1.534 |
| C7-N8 | 1.459 |
| N8-C9 | 1.412 |
| C9-O10 | 1.480 |
| O10-C11 | 1.384 |
| C11-S12 | 1.799 |
| S12-C13 | 1.764 |
| S12=O14 | 1.440 |
| S12=O15 | 1.434 |
| C9-C16 | 1.511 |
| C16-C17 | 1.523 |
| C17-C18 | 1.530 |
| C18-C19 | 1.533 |
| C19-O20 | 1.430 |
| C7-C3 | 1.562 |
| C19-C3 | 1.543 |
| C1-H21 | 1.081 |
| C1-H22 | 1.081 |
| C2-H23 | 1.088 |
| C4-H24 | 1.087 |
| C4-H25 | 1.089 |
| C5-H26 | 1.089 |
| C5-H27 | 1.089 |
| C6-H28 | 1.087 |
| C6-H29 | 1.090 |
| C7-H30 | 1.094 |
| N8-H31 | 1.009 |
| C9-H32 | 1.090 |
| C11-H33 | 1.094 |
| C11-H34 | 1.089 |
| C13-H35 | 1.086 |
| C13-H36 | 1.086 |
| C13-H37 | 1.087 |
| C16-H38 | 1.092 |
| C16-H39 | 1.090 |
| C17-H40 | 1.093 |
| C17-H41 | 1.093 |
| C18-H42 | 1.086 |
| C18-H43 | 1.093 |
| C19-H44 | 1.099 |
| O20-H45 | 0.959 |

| angle | value (degrees) |
| --- | --- |
| C1-C2-C3 | 127.7 |
| C2-C3-C4 | 112.7 |
| C2-C3-C7 | 106.1 |
| C2-C3-C19 | 106.2 |
| C4-C3-C7 | 102.1 |
| C4-C3-C19 | 112.1 |
| C7-C3-C19 | 117.5 |
| C3-C4-C5 | 106.0 |
| C4-C5-C6 | 105.7 |
| C5-C6-C7 | 105.2 |
| C6-C7-N8 | 109.4 |
| C6-C7-C3 | 101.4 |
| N8-C7-C3 | 113.9 |
| C7-N8-C9 | 119.9 |

### C=C[C@]12CCC[C@H]1N[C@@H](OCS(C)(=O)=O)CCC[C@@H]2O

| bond | length (Å) |
| --- | --- |
| C1=C2 | 1.334 |
| C2-C3 | 1.510 |
| C3-C4 | 1.537 |
| C4-C5 | 1.541 |
| C5-C6 | 1.544 |
| C6-C7 | 1.532 |
| C7-N8 | 1.464 |
| N8-C9 | 1.441 |
| C9-O10 | 1.432 |
| O10-C11 | 1.395 |
| C11-S12 | 1.798 |
| S12-C13 | 1.764 |
| S12=O14 | 1.434 |
| S12=O15 | 1.439 |
| C9-C16 | 1.525 |
| C16-C17 | 1.530 |
| C17-C18 | 1.537 |
| C18-C19 | 1.535 |
| C19-O20 | 1.424 |
| C7-C3 | 1.544 |
| C19-C3 | 1.546 |
| C1-H21 | 1.081 |
| C1-H22 | 1.081 |
| C2-H23 | 1.087 |
| C4-H24 | 1.091 |
| C4-H25 | 1.088 |
| C5-H26 | 1.089 |
| C5-H27 | 1.088 |
| C6-H28 | 1.088 |
| C6-H29 | 1.091 |
| C7-H30 | 1.093 |
| N8-H31 | 1.013 |
| C9-H32 | 1.097 |
| C11-H33 | 1.090 |
| C11-H34 | 1.091 |
| C13-H35 | 1.087 |
| C13-H36 | 1.087 |
| C13-H37 | 1.086 |
| C16-H38 | 1.091 |
| C16-H39 | 1.092 |
| C17-H40 | 1.094 |
| C17-H41 | 1.091 |
| C18-H42 | 1.090 |
| C18-H43 | 1.094 |
| C19-H44 | 1.092 |
| O20-H45 | 0.962 |

| angle | value (degrees) |
| --- | --- |
| C1-C2-C3 | 126.8 |
| C2-C3-C4 | 113.1 |
| C2-C3-C7 | 107.3 |
| C2-C3-C19 | 108.9 |
| C4-C3-C7 | 101.4 |
| C4-C3-C19 | 111.3 |
| C7-C3-C19 | 114.7 |
| C3-C4-C5 | 105.7 |
| C4-C5-C6 | 105.6 |
| C5-C6-C7 | 105.3 |
| C6-C7-N8 | 111.4 |
| C6-C7-C3 | 102.9 |
| N8-C7-C3 | 111.3 |
| C7-N8-C9 | 114.2 |

### CC(=O)NCc1c[nH]c(P(C)C)c1Sc1ncc(C(F)F)o1

| bond | length (Å) |
| --- | --- |
| C1-C2 | 1.509 |
| C2=O3 | 1.222 |
| C2-N4 | 1.360 |
| N4-C5 | 1.455 |
| C5-C6 | 1.494 |
| C6:C7 | 1.375 |
| C7:N8 | 1.364 |
| N8:C9 | 1.370 |
| C9-P10 | 1.813 |
| P10-C11 | 1.835 |
| P10-C12 | 1.836 |
| C9:C13 | 1.392 |
| C13-S14 | 1.748 |
| S14-C15 | 1.745 |
| C15:N16 | 1.296 |
| N16:C17 | 1.392 |
| C17:C18 | 1.347 |
| C18-C19 | 1.482 |
| C19-F20 | 1.352 |
| C19-F21 | 1.357 |
| C18:O22 | 1.369 |
| C13:C6 | 1.424 |
| O22:C15 | 1.356 |
| C1-H23 | 1.088 |
| C1-H24 | 1.089 |
| C1-H25 | 1.086 |
| N4-H26 | 1.010 |
| C5-H27 | 1.086 |
| C5-H28 | 1.089 |
| C7-H29 | 1.076 |
| N8-H30 | 1.005 |
| C11-H31 | 1.089 |
| C11-H32 | 1.090 |
| C11-H33 | 1.089 |
| C12-H34 | 1.089 |
| C12-H35 | 1.090 |
| C12-H36 | 1.089 |
| C17-H37 | 1.074 |
| C19-H38 | 1.089 |

| angle | value (degrees) |
| --- | --- |
| C1-C2-O3 | 121.9 |
| C1-C2-N4 | 115.1 |
| O3-C2-N4 | 122.9 |
| C2-N4-C5 | 119.3 |
| N4-C5-C6 | 111.4 |
| C5-C6-C7 | 126.5 |
| C5-C6-C13 | 126.9 |
| C7-C6-C13 | 106.3 |
| C6-C7-N8 | 108.0 |
| C7-N8-C9 | 111.5 |
| N8-C9-P10 | 117.5 |
| N8-C9-C13 | 105.3 |
| P10-C9-C13 | 137.2 |
| C9-P10-C11 | 102.2 |

### NC(=O)[C@H]1CC(=O)N(O)C1

| bond | length (Å) |
| --- | --- |
| N1-C2 | 1.356 |
| C2=O3 | 1.215 |
| C2-C4 | 1.517 |
| C4-C5 | 1.536 |
| C5-C6 | 1.508 |
| C6=O7 | 1.217 |
| C6-N8 | 1.361 |
| N8-O9 | 1.390 |
| N8-C10 | 1.445 |
| C10-C4 | 1.541 |
| N1-H11 | 1.001 |
| N1-H12 | 1.004 |
| C4-H13 | 1.090 |
| C5-H14 | 1.086 |
| C5-H15 | 1.091 |
| O9-H16 | 0.975 |
| C10-H17 | 1.087 |
| C10-H18 | 1.093 |

| angle | value (degrees) |
| --- | --- |
| N1-C2-O3 | 122.8 |
| N1-C2-C4 | 115.5 |
| O3-C2-C4 | 121.7 |
| C2-C4-C5 | 112.3 |
| C2-C4-C10 | 110.8 |
| C5-C4-C10 | 103.7 |
| C4-C5-C6 | 104.2 |
| C5-C6-O7 | 130.2 |
| C5-C6-N8 | 107.0 |
| O7-C6-N8 | 122.8 |
| C6-N8-O9 | 116.3 |
| C6-N8-C10 | 113.1 |
| O9-N8-C10 | 117.6 |
| N8-C10-C4 | 100.1 |